Computed acidities of C=CCC(C)C=O (isolated molecules, 298.15 K, machine-learned potential, ±1.8 kJ/mol)

ion formed: atom, deprotonation enthalpy (kJ/mol)
- C=CC[C-](C)C=O: C, 1511